## Proton affinities of CC(C)C1C(C)C1S(=O)(=O)NP(C)C, computed (isolated molecules, 298.15 K, machine-learned potential, ±2 kJ/mol)

ion formed: atom | proton affinity (kJ/mol)
- CC(C)C1C(C)C1S(=O)(=O)N[PH+](C)C: P | 942
- CC(C)C1C(C)C1S(=O)(=[OH+])NP(C)C: O | 855